## Bond dissociation enthalpies of CC(=O)COC(C)=O, computed (gas phase, 298.15 K, machine-learned potential, ±0.02 eV)

bond	radicals formed	bond dissociation enthalpy (eV)
C-O	CC(=O)C[O] + acetyl radical, C[C]=O	4.301
C-H	[CH2]C(=O)OCC(C)=O + hydrogen atom, [H]	4.283
C-H	[CH2]C(=O)COC(C)=O + hydrogen atom, [H]	4.196
C-C	CC(=O)CO[C]=O + methyl radical, [CH3]	4.167
C-H	CC(=O)[CH]OC(C)=O + hydrogen atom, [H]	3.893
C-C	methyl radical, [CH3] + CC(=O)OC[C]=O	3.709
C-O	[CH2]C(C)=O + CC([O])=O	3.545
C-C	acetyl radical, C[C]=O + [CH2]OC(C)=O	3.544